Calculated positions (Å), molecules relaxed and distorted. Atoms in the order of the SMILES, hydrogens last

**N=C(CCCl)OCc1ccc(Cl)cc1**

9.199 eV higher:
Positions:
N1 -1.727 0.262 -1.643
C2 -1.030 -0.799 -1.493
C3 -0.449 -1.322 -2.615
C4 1.282 -1.467 -2.257
Cl5 2.051 0.041 -1.778
O6 -0.789 -1.260 -0.434
C7 -1.546 -0.795 0.673
C8 -0.538 0.330 1.429
C9 0.621 -0.336 2.122
C10 1.409 0.463 2.547
C11 1.134 1.960 2.396
Cl12 2.204 3.114 2.963
C13 0.070 2.483 1.561
C14 -0.773 1.478 1.255
H15 -1.737 0.825 -2.667
H16 -0.265 -0.767 -3.651
H17 -0.793 -2.199 -2.936
H18 1.315 -2.299 -1.332
H19 1.863 -1.952 -2.963
H20 -1.621 -1.520 1.272
H21 -2.449 -0.343 0.252
H22 0.699 -1.353 2.103
H23 2.275 0.429 2.957
H24 0.095 3.513 1.788
H25 -1.447 2.063 0.671

Relaxed:
Positions:
N1 -1.702 0.369 -1.686
C2 -1.019 -0.696 -1.609
C3 -0.177 -1.336 -2.680
C4 1.262 -1.528 -2.238
Cl5 2.018 0.036 -1.831
O6 -0.962 -1.426 -0.478
C7 -1.544 -0.826 0.697
C8 -0.597 0.164 1.307
C9 0.522 -0.288 2.005
C10 1.437 0.605 2.543
C11 1.221 1.968 2.379
Cl12 2.357 3.093 3.045
C13 0.113 2.443 1.693
C14 -0.792 1.535 1.156
H15 -1.610 0.772 -2.612
H16 -0.218 -0.726 -3.579
H17 -0.593 -2.320 -2.910
H18 1.317 -2.145 -1.349
H19 1.855 -1.969 -3.033
H20 -1.713 -1.666 1.365
H21 -2.490 -0.361 0.434
H22 0.682 -1.351 2.128
H23 2.306 0.259 3.083
H24 -0.031 3.507 1.576
H25 -1.644 1.888 0.593

**C=CO[C@H](/C=C\CN)c1ccc(Cl)cc1**

0.415 eV higher:
Positions:
C1 -0.413 -0.638 3.206
C2 -0.475 0.685 3.057
O3 -0.160 1.423 1.962
C4 0.358 0.716 0.839
C5 0.951 1.766 -0.057
C6 2.023 1.614 -0.838
C7 2.826 0.358 -1.010
N8 2.567 -0.342 -2.274
C9 -0.723 -0.056 0.110
C10 -0.416 -1.255 -0.527
C11 -1.380 -1.943 -1.255
C12 -2.561 -1.461 -1.327
Cl13 -3.875 -2.270 -2.233
C14 -2.992 -0.230 -0.699
C15 -2.017 0.449 0.020
H16 -0.687 -1.053 4.163
H17 -0.124 -1.318 2.422
H18 -0.800 1.335 3.857
H19 1.124 0.020 1.185
H20 0.404 2.700 -0.066
H21 2.313 2.451 -1.465
H22 3.891 0.589 -0.976
H23 2.634 -0.337 -0.194
H24 2.892 0.221 -3.049
H25 1.567 -0.446 -2.402
H26 0.585 -1.667 -0.456
H27 -1.145 -2.875 -1.747
H28 -3.999 0.155 -0.768
H29 -2.264 1.372 0.526

Relaxed:
Positions:
C1 -0.413 -0.638 3.206
C2 -0.475 0.685 3.057
O3 -0.160 1.423 1.962
C4 0.358 0.716 0.839
C5 0.951 1.766 -0.057
C6 2.023 1.614 -0.838
C7 2.826 0.358 -1.010
N8 2.567 -0.342 -2.274
C9 -0.723 -0.056 0.110
C10 -0.416 -1.255 -0.527
C11 -1.380 -1.943 -1.255
C12 -2.663 -1.420 -1.334
Cl13 -3.875 -2.270 -2.233
C14 -2.992 -0.230 -0.699
C15 -2.017 0.449 0.020
H16 -0.687 -1.053 4.163
H17 -0.124 -1.318 2.422
H18 -0.800 1.335 3.857
H19 1.124 0.020 1.185
H20 0.404 2.700 -0.066
H21 2.313 2.451 -1.465
H22 3.891 0.589 -0.976
H23 2.634 -0.337 -0.194
H24 2.892 0.221 -3.049
H25 1.567 -0.446 -2.402
H26 0.585 -1.667 -0.456
H27 -1.145 -2.875 -1.747
H28 -3.999 0.155 -0.768
H29 -2.264 1.372 0.526

**COC(=O)/C=C\c1ccc(C)cc1**

Relaxed:
Positions:
C1 -0.387 4.216 2.690
O2 0.303 3.848 1.495
C3 0.113 2.567 1.114
O4 -0.582 1.806 1.745
C5 0.867 2.322 -0.127
C6 0.997 1.209 -0.878
C7 0.496 -0.163 -0.818
C8 0.909 -1.009 -1.856
C9 0.503 -2.335 -1.918
C10 -0.333 -2.867 -0.941
C11 -0.781 -4.299 -0.989
C12 -0.746 -2.027 0.096
C13 -0.347 -0.701 0.166
H14 -1.460 4.112 2.554
H15 -0.122 5.251 2.871
H16 -0.073 3.588 3.520
H17 1.396 3.200 -0.472
H18 1.632 1.362 -1.744
H19 1.560 -0.617 -2.627
H20 0.840 -2.960 -2.734
H21 -0.447 -4.839 -0.103
H22 -1.869 -4.364 -1.020
H23 -0.384 -4.805 -1.866
H24 -1.397 -2.420 0.867
H25 -0.683 -0.077 0.976

5.860 eV higher:
Positions:
C1 -0.357 4.218 2.599
O2 0.339 3.905 1.610
C3 0.054 2.570 1.020
O4 -0.571 1.864 1.694
C5 0.924 2.171 -0.134
C6 1.104 1.059 -0.907
C7 0.506 -0.169 -0.803
C8 0.895 -0.880 -1.904
C9 0.733 -2.322 -1.988
C10 -0.294 -2.767 -1.010
C11 -0.899 -4.251 -1.093
C12 -0.821 -1.983 0.171
C13 -0.255 -0.712 0.235
H14 -1.659 4.197 2.545
H15 -0.201 5.214 2.803
H16 -0.038 3.595 3.537
H17 1.403 3.182 -0.330
H18 1.718 1.385 -1.669
H19 1.583 -0.615 -2.718
H20 0.824 -2.915 -2.689
H21 -0.382 -4.844 -0.144
H22 -1.913 -4.578 -0.973
H23 -0.464 -4.661 -1.885
H24 -1.322 -2.496 0.844
H25 -0.727 0.003 0.966

**O=C(O)C[C@H](O)/C=C\c1cccs1**

Relaxed:
Positions:
O1 -2.777 1.067 1.540
C2 -1.858 1.534 2.170
O3 -2.018 2.569 3.009
C4 -0.439 1.044 2.136
C5 -0.194 0.048 1.009
O6 -1.024 -1.098 1.159
C7 1.237 -0.390 1.017
C8 1.950 -0.725 -0.068
C9 1.453 -0.796 -1.436
C10 0.199 -1.120 -1.897
C11 0.111 -1.101 -3.313
C12 1.297 -0.772 -3.909
S13 2.523 -0.489 -2.753
H14 -2.956 2.798 2.987
H15 -0.228 0.575 3.099
H16 0.222 1.907 2.046
H17 -0.412 0.536 0.053
H18 -1.931 -0.768 1.153
H19 1.729 -0.429 1.982
H20 2.996 -0.974 0.072
H21 -0.605 -1.403 -1.235
H22 -0.787 -1.330 -3.865
H23 1.511 -0.682 -4.960

2.410 eV higher:
Positions:
O1 -2.799 0.951 1.447
C2 -1.858 1.564 2.206
O3 -2.018 2.542 3.082
C4 -0.547 1.027 2.115
C5 -0.188 0.077 0.963
O6 -0.961 -1.086 1.130
C7 1.254 -0.269 1.121
C8 1.975 -0.773 -0.052
C9 1.434 -0.813 -1.461
C10 0.140 -1.074 -1.930
C11 0.097 -1.138 -3.325
C12 1.343 -0.822 -3.858
S13 2.475 -0.532 -2.650
H14 -2.934 2.702 3.013
H15 -0.300 0.567 3.103
H16 0.225 1.851 2.095
H17 -0.466 0.463 0.052
H18 -1.938 -0.691 1.272
H19 1.687 -0.390 1.996
H20 3.002 -0.986 0.066
H21 -0.618 -1.395 -1.287
H22 -0.806 -1.337 -3.907
H23 1.481 -0.639 -4.954